## Bond dissociation enthalpies of C=CCOCS(C)(=O)=O (computed, isolated molecules, 298.15 K, ±0.5 kcal/mol)

bond: radicals formed; bond dissociation enthalpy (kcal/mol)
C-H: [CH]=CCOCS(C)(=O)=O + hydrogen atom, [H]; 111.7
C-H: C=[C]COCS(C)(=O)=O + hydrogen atom, [H]; 109.5
C-H: [CH2]S(=O)(=O)COCC=C + hydrogen atom, [H]; 105.1
C-C: vinyl radical, [CH]=C + [CH2]OCS(C)(=O)=O; 99.4
C-H: C=CCO[CH]S(C)(=O)=O + hydrogen atom, [H]; 96.9
C-O: C=CC[O] + [CH2]S(C)(=O)=O; 87.9
C-H: C=C[CH]OCS(C)(=O)=O + hydrogen atom, [H]; 82.9
C-O: allyl radical, [CH2]C=C + CS(=O)(=O)C[O]; 73.9
C-S: C=CCOC[S](=O)=O + methyl radical, [CH3]; 71.1
C-S: [CH2]OCC=C + C[S](=O)=O; 68.0